Reaction energies, calculated (gas phase, 298.15 K, ±0.6 to 1.1 kcal/mol):

| reaction | type | heat of reaction (kcal/mol) |
| --- | --- | --- |
| Cc1n[nH]nc1C#N + water (O) ⇌ Cc1n[nH]nc1C(N)=O | addition of water to the C≡N bond | -22.7 |
| Cc1n[nH]nc1CNc1ccnc(C(F)(F)F)c1 + chlorine (ClCl) ⇌ Cc1n[nH]nc1CNc1cc(Cl)nc(C(F)(F)F)c1 + hydrogen chloride (Cl) | chlorination of the aromatic ring | -30.7 |
| Cc1nc(C(=O)O)[nH]c1C(F)F + chlorine (ClCl) ⇌ O=C(O)c1nc(CCl)c(C(F)F)[nH]1 + hydrogen chloride (Cl) | chlorination of a saturated carbon | -25.3 |
| Cc1nc(C(O)C2CCCCC2)c2[nH]cnc2c1C(F)F + chlorine (ClCl) ⇌ OC(c1nc(CCl)c(C(F)F)c2nc[nH]c12)C1CCCCC1 + hydrogen chloride (Cl) | chlorination of a saturated carbon | -22.9 |
| Cc1nc(CC(C)C(N)=O)c(CO)[nH]1 + chlorine (ClCl) ⇌ CC(Cc1nc(CCl)[nH]c1CO)C(N)=O + hydrogen chloride (Cl) | chlorination of a saturated carbon | -26.1 |
| Cc1nc(CCO)[nH]c1NCc1cccnc1 ⇌ Cc1nc(CC=O)[nH]c1NCc1cccnc1 + hydrogen ([H][H]) | loss of hydrogen from the alcohol | 20.7 |
| Cc1nc(CCO)ncc1N + chlorine (ClCl) ⇌ Cc1nc(C(Cl)CO)ncc1N + hydrogen chloride (Cl) | chlorination of a saturated carbon | -28.4 |